Bond dissociation enthalpy by substituent, computed (isolated molecules, 298.15 K, ±0.6 kcal/mol)

{"substituent": "hydroxy", "molecule": "CN(C)c1ccc2cccc(O)c2c1", "product": "CN(C)c1[c]cc2cccc(O)c2c1 + [H]", "bond_dissociation_enthalpy_kcal_per_mol": 110.7}
{"substituent": "methoxy", "molecule": "COc1cccc2ccc(N(C)C)cc12", "product": "COc1cccc2c[c]c(N(C)C)cc12 + [H]", "bond_dissociation_enthalpy_kcal_per_mol": 111.0}
{"substituent": "nitro", "molecule": "CN(C)c1ccc2cccc([N+](=O)[O-])c2c1", "product": "CN(C)c1[c]cc2cccc([N+](=O)[O-])c2c1 + [H]", "bond_dissociation_enthalpy_kcal_per_mol": 111.1}
{"substituent": "mercapto", "molecule": "CN(C)c1ccc2cccc(S)c2c1", "product": "CN(C)c1[c]cc2cccc(S)c2c1 + [H]", "bond_dissociation_enthalpy_kcal_per_mol": 111.1}
{"substituent": "acetoxy", "molecule": "CC(=O)Oc1cccc2ccc(N(C)C)cc12", "product": "CC(=O)Oc1cccc2c[c]c(N(C)C)cc12 + [H]", "bond_dissociation_enthalpy_kcal_per_mol": 111.1}